Tautomers, computed (isolated molecules, 298.15 K, ±3 kJ/mol)

tautomer A: tautomer B, ΔH (A to B) (kJ/mol), ΔG (A to B) (kJ/mol)
CC(=O)NCC(C(=O)NCCO)C(C)(C)C: CC(=O)NCC(C(O)=NCCO)C(C)(C)C, 56, 56
CC(=O)NCC(C(=O)NCCO)C(C)(C)C: CC(=O)NCC(=C(O)NCCO)C(C)(C)C, 135, 131
CC(=O)NCC(C(=O)NCCO)C(C)(C)C: C=C(O)NCC(C(=O)NCCO)C(C)(C)C, 105, 106
CC(=O)NCC(C(=O)NCCO)C(C)(C)C: C=C(O)NCC(=C(O)NCCO)C(C)(C)C, 239, 242